Bond lengths and angles of CS(=O)(=O)c1cccc2ccc(O)cc12, calculated (gas phase, atoms numbered as in the SMILES, hydrogens last)

| bond | length (Å) |
| --- | --- |
| C1-S2 | 1.768 |
| S2=O3 | 1.435 |
| S2=O4 | 1.433 |
| S2-C5 | 1.770 |
| C5:C6 | 1.375 |
| C6:C7 | 1.407 |
| C7:C8 | 1.371 |
| C8:C9 | 1.414 |
| C9:C10 | 1.418 |
| C10:C11 | 1.366 |
| C11:C12 | 1.412 |
| C12-O13 | 1.359 |
| C12:C14 | 1.372 |
| C14:C15 | 1.418 |
| C15:C5 | 1.428 |
| C15:C9 | 1.423 |
| C1-H16 | 1.086 |
| C1-H17 | 1.087 |
| C1-H18 | 1.088 |
| C6-H19 | 1.080 |
| C7-H20 | 1.080 |
| C8-H21 | 1.082 |
| C10-H22 | 1.082 |
| C11-H23 | 1.080 |
| O13-H24 | 0.960 |
| C14-H25 | 1.081 |

| angle | value (degrees) |
| --- | --- |
| C1-S2-O3 | 107.7 |
| C1-S2-O4 | 107.6 |
| C1-S2-C5 | 102.8 |
| O3-S2-O4 | 119.7 |
| O3-S2-C5 | 109.7 |
| O4-S2-C5 | 108.0 |
| S2-C5-C6 | 116.2 |
| S2-C5-C15 | 122.2 |
| C6-C5-C15 | 121.6 |
| C5-C6-C7 | 120.5 |
| C6-C7-C8 | 119.5 |
| C7-C8-C9 | 121.2 |
| C8-C9-C10 | 120.8 |
| C8-C9-C15 | 120.2 |